## Reaction enthalpies from bond strengths (computed, gas phase, 298.15 K, bond dissociation enthalpies in kJ/mol, from a machine-learned potential, ±2 kJ/mol)

OCCC1C=CC=C1 + S -> SC1C=CC=C1 + CCO
Broken: C-C in OCCC1C=CC=C1 300, S-H in S 380
Formed: C-S in SC1C=CC=C1 234, C-H in CCO 426
ΔH = 680 - 660 = 20 kJ/mol